Calculated tautomeric equilibria (isolated molecules, 298.15 K, from a machine-learned potential, ±1.5 kJ/mol):

tautomer A	tautomer B	ΔH (A to B) (kJ/mol)	ΔG (A to B) (kJ/mol)
C#CCC(C)=[N+]([O-])O	C#CCC(C)[N+](=O)[O-]	-50	-48
C=CC(C)C=C(O)O	C=CC(C)CC(=O)O	-101	-103
C=CC(C)CC(=N)O	C=CC(C)CC(N)=O	-48	-50
C=CC(C)C=C(N)O	C=CC(C)CC(N)=O	-93	-96
C=CC(C)COC(=C)O	C=CC(C)COC(C)=O	-109	-111
C=CCC(C)=C(C)O	C=CCC(C)C(C)=O	-44	-45
C=CCC(C)C(=C)O	C=CCC(C)C(C)=O	-48	-50
C=CCC(C)=C(N)O	C=CCC(C)C(N)=O	-96	-98
C=CCC(C)C(=N)O	C=CCC(C)C(N)=O	-51	-53
C=CCC(C)=[N+]([O-])O	C=CCC(C)[N+](=O)[O-]	-49	-47
C=C(O)C(C)CBr	CC(=O)C(C)CBr	-48	-51
CC(O)=C(C)CBr	CC(=O)C(C)CBr	-39	-39